**Electron affinities of radicals, computed (isolated molecules, 298.15 K, from a machine-learned potential, ±3 kJ/mol)**

radical: anion | electron affinity (kJ/mol)
C=Cc1ccn(C[N]COC2NCC(S)N2)c1: C=Cc1ccn(C[N-]COC2NCC(S)N2)c1 | 207
C=Cc1ccn(CNCOC2NCC([S])N2)c1: C=Cc1ccn(CNCOC2NCC([S-])N2)c1 | 229
C=Cc1ccnc2c1[N]C=N2: C=Cc1ccnc2nc[n-]c12 | 334
C=Cc1ccncc1Sc1cccc(C([O])=O)c1: C=Cc1ccncc1Sc1cccc(C(=O)[O-])c1 | 373
C=CC1=C[N]N=C1: C=Cc1cn[n-]c1 | 275
C=CC1=C(NCC)[N]N=C1: C=Cc1cn[n-]c1NCC | 228
C=Cc1cn[nH]c1[N]CC: C=Cc1cn[nH]c1[N-]CC | 178
C=Cc1cnc(Br)nc1C(=O)[CH]c1nc2cnncc2[nH]1: C=Cc1cnc(Br)nc1C(=O)[CH-]c1nc2cnncc2[nH]1 | 353
C=Cc1cnc(Br)nc1C(=O)CC1=Nc2cnncc2[N]1: C=Cc1cnc(Br)nc1C(=O)Cc1nc2cnncc2[n-]1 | 419
C=Cc1cnc(Cc2ccc(C([NH])=O)s2)cn1: C=Cc1cnc(Cc2ccc(C([NH-])=O)s2)cn1 | 315
[CH2]C(=O)Cc1coc2c1CC(C)C2(C)Oc1cncc(C=C)c1: C=Cc1cncc(OC2(C)c3occ(CC([CH2-])=O)c3CC2C)c1 | 243
C=CC1=CN=N[N]1: C=Cc1cnn[n-]1 | 315